## Geometry and vibrations, calculated (gas phase, Å, at the energy minimum)

### CN[C@@H]1Cc2c1ccc(C#N)c2C#Cc1cnnc2ccccc12, C20H14N4

38
CN[C@@H]1Cc2c1ccc(C#N)c2C#Cc1cnnc2ccccc12 C20H14N4
N 2.490 4.105 -2.885
C 3.308 2.662 -4.580
C -4.023 -0.269 4.719
N 1.157 -2.810 -2.067
H 3.699 3.544 -5.065
H -0.620 -4.472 0.358
C 1.404 1.968 -1.479
C -0.272 -1.074 0.608
N -3.531 -1.268 3.781
H 0.823 3.560 -0.161
H -4.016 -1.186 2.896
H -0.752 0.657 3.300
H 3.992 1.271 -6.036
C -1.511 0.077 2.777
C 1.329 3.286 -1.076
C 2.932 0.277 -4.433
C 3.462 1.407 -5.104
H 1.853 -0.452 -2.740
C -0.743 -3.489 0.790
H -3.581 -0.454 5.697
H 3.064 -0.707 -4.860
H -1.905 -4.171 2.479
H -1.604 -1.325 4.517
H -5.102 -0.362 4.814
C 0.813 0.926 -0.715
C -2.114 -1.171 3.564
C 0.566 -2.635 -1.086
H -2.277 0.748 2.386
C 2.613 2.831 -3.357
C -1.001 -0.940 1.782
C 2.256 0.413 -3.249
N 1.860 4.322 -1.765
C 2.085 1.702 -2.691
C 0.311 0.017 -0.090
C -1.557 -2.025 2.441
H -3.785 0.761 4.428
C -1.461 -3.324 1.975
C -0.162 -2.401 0.127

Harmonic vibrations (cm^-1): 16, 35, 40, 56, 72, 86, 110, 131, 142, 161, 171, 191, 219, 230, 274, 279, 295, 328, 372, 386, 428, 447, 449, 472, 480, 489, 512, 540, 550, 569, 584, 598, 607, 643, 661, 677, 717, 738, 756, 784, 807, 807, 830, 835, 848, 892, 894, 927, 931, 963, 977, 994, 1007, 1015, 1027, 1033, 1072, 1102, 1103, 1143, 1151, 1154, 1166, 1168, 1194, 1201, 1217, 1230, 1242, 1252, 1273, 1280, 1306, 1324, 1345, 1366, 1414, 1438, 1458, 1462, 1468, 1477, 1493, 1496, 1503, 1526, 1541, 1562, 1613, 1621, 1642, 1661, 2274, 2278, 2986, 3057, 3060, 3081, 3118, 3132, 3189, 3198, 3199, 3205, 3208, 3214, 3215, 3515
Zero-point energy: 763.7 kJ/mol
Entropy at 298.15 K (vibrations below 60 cm^-1 counted as 60): 608.9 J/(mol K)
Rotational constants (GHz): 0.487, 0.112, 0.092

### CN[C@@H]1Cc2cc(OC(F)(F)F)cc(OC)c2S1, C11H12F3NO2S

30
CN[C@@H]1Cc2cc(OC(F)(F)F)cc(OC)c2S1 C11H12F3NO2S
O 3.069 0.733 -1.567
H -4.178 -0.161 0.770
H -4.465 0.751 2.263
H 1.247 -3.530 -2.131
H -0.401 -4.082 -2.502
H 0.199 -2.561 -3.199
C 1.432 0.924 0.263
F 4.752 1.988 -2.010
C -0.260 -0.811 0.351
H 0.125 0.405 2.975
O -0.330 -2.563 -1.193
C 1.957 0.291 -0.850
F 2.997 2.931 -1.200
N -2.661 1.230 1.343
S -1.665 -1.372 1.240
C -4.051 0.812 1.256
F 4.239 1.712 0.060
C 0.287 -1.436 -0.773
H -2.285 1.398 0.417
C 1.407 -0.877 -1.375
C -1.815 0.311 2.044
C 3.744 1.825 -1.173
C -0.378 0.828 2.103
H 1.869 -1.312 -2.247
H 1.860 1.826 0.669
H -2.234 0.134 3.033
C 0.222 -3.212 -2.325
H -0.381 1.913 2.196
H -4.616 1.559 0.704
C 0.312 0.346 0.859

Harmonic vibrations (cm^-1): 10, 43, 61, 80, 103, 113, 137, 167, 186, 206, 214, 237, 262, 282, 302, 319, 340, 381, 430, 445, 457, 516, 529, 541, 564, 610, 615, 627, 654, 700, 713, 721, 758, 789, 841, 850, 884, 900, 983, 1009, 1028, 1039, 1094, 1137, 1150, 1161, 1163, 1183, 1191, 1209, 1215, 1235, 1237, 1256, 1279, 1303, 1314, 1337, 1350, 1373, 1457, 1466, 1470, 1489, 1496, 1504, 1507, 1510, 1518, 1531, 1643, 1646, 3003, 3026, 3042, 3084, 3097, 3099, 3109, 3132, 3165, 3232, 3234, 3510
Zero-point energy: 591.0 kJ/mol
Entropy at 298.15 K (vibrations below 60 cm^-1 counted as 60): 551.1 J/(mol K)
Rotational constants (GHz): 0.589, 0.220, 0.175

### CN[C@@H]1Cc2nnoc2[C@@H]1C(=O)C1CCCC1, C12H17N3O2

34
CN[C@@H]1Cc2nnoc2[C@@H]1C(=O)C1CCCC1 C12H17N3O2
O -0.960 2.225 2.434
C 0.529 -3.446 0.834
N 0.441 0.871 -2.060
H 0.780 3.809 -1.164
H 1.145 0.807 -4.021
H -0.955 -4.071 -0.668
H -0.958 2.266 -1.521
C 0.846 2.918 -0.543
N -0.289 3.556 2.858
C -0.652 1.011 0.176
H -2.397 -1.936 0.245
C 0.288 3.088 0.826
H -1.220 -0.885 1.995
C 0.404 -2.356 1.895
H -1.676 0.678 0.014
H -0.066 -2.766 2.790
C 0.745 1.535 -3.320
C 0.210 -0.174 0.620
C -0.093 1.773 -1.070
H 1.883 2.580 -0.520
C -1.321 -2.069 0.146
H 1.274 0.434 -1.686
N 0.383 3.944 1.894
C -0.889 -3.535 0.277
H 0.896 -4.390 1.233
H -1.528 -4.047 0.998
C -0.529 2.083 1.207
H 1.358 -1.918 2.178
C -0.531 -1.315 1.265
H 1.218 -3.118 0.052
H -0.174 1.939 -3.742
O 1.409 -0.161 0.442
H 1.465 2.356 -3.226
H -1.036 -1.686 -0.837

Harmonic vibrations (cm^-1): 13, 39, 58, 76, 94, 108, 143, 162, 201, 219, 241, 246, 258, 291, 306, 343, 369, 434, 487, 530, 567, 619, 652, 681, 695, 713, 748, 798, 834, 838, 853, 875, 887, 925, 931, 934, 959, 964, 1003, 1026, 1034, 1039, 1060, 1089, 1138, 1143, 1155, 1157, 1173, 1190, 1202, 1220, 1229, 1229, 1272, 1278, 1297, 1306, 1326, 1332, 1348, 1351, 1358, 1362, 1365, 1398, 1443, 1461, 1465, 1486, 1498, 1499, 1501, 1504, 1506, 1520, 1529, 1624, 1764, 2988, 3037, 3037, 3043, 3048, 3052, 3056, 3063, 3077, 3093, 3103, 3107, 3113, 3114, 3125, 3127, 3532
Zero-point energy: 751.7 kJ/mol
Entropy at 298.15 K (vibrations below 60 cm^-1 counted as 60): 530.4 J/(mol K)
Rotational constants (GHz): 0.685, 0.352, 0.263

### CN[C@@H]1Cc2nnoc2[C@H]1C(=O)C1CCCC1, C12H17N3O2

34
CN[C@@H]1Cc2nnoc2[C@H]1C(=O)C1CCCC1 C12H17N3O2
O 0.269 -2.403 -1.955
C -0.717 0.679 -3.404
H -2.357 3.315 -0.083
H 2.632 -0.440 1.541
O 1.380 0.965 0.145
C 1.622 -1.082 3.343
H 0.365 -2.030 0.571
N 0.362 -2.795 -3.451
H -0.161 -0.181 4.267
C -0.431 -0.786 2.180
C 0.635 0.014 0.085
H -0.906 -1.713 2.504
N 0.054 -1.790 -4.105
C 1.968 -1.243 1.857
H 0.365 1.714 -1.830
N -1.723 1.951 -1.528
H -1.909 2.631 -2.255
C -0.425 -0.099 -1.014
H -1.384 -0.335 -0.540
C 0.634 -1.113 1.094
H 2.445 -0.666 3.920
C -0.238 -0.725 -3.295
C -0.097 -1.148 -2.022
H -0.130 1.297 -4.081
H -0.586 3.236 -0.243
C -1.513 2.655 -0.267
H 1.365 -2.050 3.780
C -0.574 1.155 -1.927
H -1.764 0.725 -3.707
H 0.670 0.834 3.084
C 0.384 -0.192 3.325
H -1.473 1.936 0.551
H -1.222 -0.124 1.821
H 2.459 -2.190 1.641

Harmonic vibrations (cm^-1): 23, 34, 44, 57, 96, 110, 122, 174, 203, 225, 232, 255, 264, 281, 312, 334, 369, 420, 519, 542, 562, 603, 633, 650, 682, 706, 749, 792, 813, 844, 862, 879, 894, 926, 930, 950, 956, 968, 1018, 1032, 1034, 1037, 1052, 1076, 1136, 1142, 1160, 1171, 1178, 1191, 1197, 1224, 1232, 1236, 1266, 1266, 1276, 1296, 1318, 1345, 1350, 1355, 1358, 1366, 1395, 1405, 1442, 1463, 1465, 1484, 1492, 1496, 1498, 1503, 1506, 1519, 1520, 1633, 1772, 2997, 3000, 3033, 3041, 3046, 3048, 3051, 3071, 3079, 3082, 3093, 3105, 3110, 3110, 3126, 3128, 3521
Zero-point energy: 751.0 kJ/mol
Entropy at 298.15 K (vibrations below 60 cm^-1 counted as 60): 532.8 J/(mol K)
Rotational constants (GHz): 0.702, 0.353, 0.259

### CN[C@@H]1N[C@@H](B(O)O)C[C@@H]2CC[C@]3(C(N)=O)[C@@H](NN)NN[C@@H]3[C@@H]21, C12H26BN7O3

49
CN[C@@H]1N[C@@H](B(O)O)C[C@@H]2CC[C@]3(C(N)=O)[C@@H](NN)NN[C@@H]3[C@@H]21 C12H26BN7O3
N -0.782 0.294 2.615
H -4.366 1.285 3.615
N 3.199 -1.399 -2.297
O -3.469 0.968 3.501
N 1.349 1.190 -3.550
H -1.737 -1.387 3.361
B -3.323 -0.107 2.665
H -0.901 0.798 3.487
H -2.510 -0.270 -0.241
H -0.690 -2.073 1.363
H -2.434 -2.244 1.107
H -0.881 1.302 -0.582
H 1.621 -2.299 -1.346
H 1.562 -0.599 1.681
H 3.228 -0.357 0.057
H 0.099 -1.360 -3.032
N 0.073 2.325 1.788
H 3.767 -0.562 -2.247
H 0.515 4.289 1.258
H 0.756 0.536 -4.025
C 1.810 0.909 -2.303
H -1.879 -1.946 -1.716
H -5.232 -0.353 2.213
H -1.905 1.668 1.460
H -0.077 2.654 2.733
H 0.357 3.192 -0.102
N 2.638 -1.195 0.071
H -0.756 0.110 -2.572
O 2.757 1.518 -1.826
C -0.058 3.449 0.872
N 4.085 -2.510 -2.123
C 2.158 -1.350 -1.307
O -4.365 -0.715 2.025
C -1.862 -0.708 2.508
C -1.623 -1.525 1.244
C -0.600 0.572 0.186
C -0.167 -0.724 -2.182
H 1.937 1.780 -4.111
C -0.874 1.255 1.528
C -1.025 -1.511 -1.195
N 1.397 -0.863 0.717
H 1.463 1.165 0.117
H -1.098 3.773 0.726
H 4.134 -2.750 -1.137
C 0.866 0.268 -0.065
C -1.510 -0.656 -0.010
C 1.115 -0.198 -1.523
H 3.675 -3.297 -2.608
H -0.440 -2.343 -0.800

Harmonic vibrations (cm^-1): 36, 45, 52, 59, 79, 86, 107, 112, 142, 154, 157, 189, 212, 222, 243, 251, 285, 293, 303, 325, 337, 356, 366, 392, 405, 411, 417, 429, 442, 474, 477, 500, 514, 521, 531, 561, 589, 599, 614, 623, 650, 697, 724, 746, 774, 800, 810, 845, 855, 865, 895, 913, 930, 947, 951, 956, 968, 993, 1004, 1017, 1020, 1036, 1044, 1052, 1078, 1101, 1106, 1111, 1118, 1137, 1140, 1154, 1166, 1175, 1180, 1196, 1208, 1222, 1224, 1230, 1249, 1254, 1280, 1293, 1299, 1318, 1322, 1327, 1333, 1352, 1358, 1370, 1373, 1381, 1390, 1394, 1401, 1409, 1410, 1412, 1424, 1429, 1460, 1464, 1483, 1488, 1498, 1502, 1508, 1519, 1530, 1541, 1628, 1682, 1734, 2805, 2965, 2994, 2996, 3008, 3013, 3042, 3048, 3052, 3058, 3067, 3080, 3089, 3108, 3128, 3333, 3451, 3490, 3516, 3522, 3535, 3561, 3596, 3730, 3860, 3867
Zero-point energy: 1122.6 kJ/mol
Entropy at 298.15 K (vibrations below 60 cm^-1 counted as 60): 642.2 J/(mol K)
Rotational constants (GHz): 0.483, 0.169, 0.155

### CN[C@@H]1N[C@@H](B(O)O)C[C@H]2CC[C@]3(C(N)=O)[C@@H](NN)NN[C@@H]3[C@@H]21, C12H26BN7O3

49
CN[C@@H]1N[C@@H](B(O)O)C[C@H]2CC[C@]3(C(N)=O)[C@@H](NN)NN[C@@H]3[C@@H]21 C12H26BN7O3
H -0.861 -0.191 1.182
H -0.875 2.040 2.487
C 1.214 0.011 0.777
H -1.777 -4.582 0.504
H -2.551 -1.816 -2.231
N -0.027 0.107 -2.107
H 1.775 2.656 1.442
H -1.753 -0.271 -0.991
O 0.416 2.479 4.556
H -2.867 -3.272 -4.256
C -1.329 -2.705 -0.057
H -1.692 1.876 0.398
H 0.020 -3.065 -2.755
H 1.743 -1.733 -1.324
H 0.946 0.293 -1.886
H -1.416 4.062 -0.595
C -0.325 3.932 -0.597
B 1.371 2.719 3.616
C 1.114 -2.146 -0.532
C 1.523 0.642 2.131
H -0.435 -4.481 -0.550
N -1.038 -4.026 0.111
N -2.188 -2.544 -4.089
C 1.466 -1.494 0.799
N 0.080 2.534 -0.560
H 0.641 2.862 5.407
H 0.069 4.458 0.268
C -0.354 -1.910 -0.917
C 1.145 2.131 2.168
H 2.512 -1.692 1.043
C -0.597 1.780 0.482
H -0.545 -0.747 -3.852
C -0.245 0.285 0.409
N -0.245 2.367 1.766
O -2.294 -2.189 0.478
H -2.590 -1.676 -4.422
H 1.871 0.474 0.033
N 0.013 -0.998 -3.046
H 3.095 3.563 3.278
O 2.488 3.407 4.001
H 2.584 0.510 2.365
H -0.131 2.101 -1.451
H 0.864 -1.941 1.597
H 0.955 0.112 2.904
N -1.948 -2.495 -2.682
C -0.551 -2.201 -2.412
H 0.077 4.392 -1.498
H 1.326 -3.215 -0.501
C -0.673 -0.401 -0.887

Harmonic vibrations (cm^-1): 22, 36, 47, 50, 62, 95, 103, 109, 132, 142, 152, 170, 182, 210, 217, 233, 261, 273, 276, 282, 317, 333, 342, 361, 376, 401, 407, 421, 472, 486, 502, 517, 522, 535, 537, 576, 584, 618, 647, 678, 700, 713, 722, 740, 755, 767, 794, 804, 843, 847, 886, 905, 910, 935, 947, 954, 972, 1003, 1008, 1019, 1033, 1036, 1049, 1068, 1074, 1085, 1093, 1109, 1115, 1124, 1133, 1136, 1144, 1158, 1178, 1183, 1199, 1201, 1209, 1219, 1242, 1255, 1268, 1294, 1305, 1305, 1318, 1327, 1342, 1348, 1353, 1357, 1365, 1375, 1385, 1387, 1398, 1401, 1422, 1426, 1426, 1428, 1455, 1480, 1488, 1491, 1494, 1500, 1504, 1519, 1527, 1548, 1632, 1682, 1753, 2920, 2968, 2997, 3003, 3012, 3015, 3020, 3036, 3040, 3048, 3062, 3067, 3084, 3088, 3135, 3475, 3480, 3496, 3510, 3535, 3536, 3579, 3588, 3716, 3857, 3893
Zero-point energy: 1121.0 kJ/mol
Entropy at 298.15 K (vibrations below 60 cm^-1 counted as 60): 653.9 J/(mol K)
Rotational constants (GHz): 0.499, 0.154, 0.136